## Calculated conformers (isolated molecules, atoms numbered as in the SMILES, hydrogens last, ±0.1 kcal/mol)

### CCCC(=O)N[C@]1(NC)CCC[C@H]2[C@H](CCC[C@H]2NN)CS1

conformer	shape	ΔE (kcal/mol)
1	C1-C2-C3-C4 57°; C2-C3-C4-O5 -104°; C3-C4-N6-C7 177°; C4-N6-C7-N8 -168°; N6-C7-N8-C9 53°; C12 on C13 axial; C21 on C14 equatorial; N19 on C18 equatorial	0.00
2	C1-C2-C3-C4 -177°; C2-C3-C4-O5 23°; C3-C4-N6-C7 -8°; C4-N6-C7-N8 66°; N6-C7-N8-C9 174°; C12 on C13 axial; C21 on C14 equatorial; N19 on C18 equatorial	0.68
3	C1-C2-C3-C4 -178°; C2-C3-C4-O5 21°; C3-C4-N6-C7 -177°; C4-N6-C7-N8 -85°; N6-C7-N8-C9 52°; C12 on C13 axial; C21 on C14 equatorial; N19 on C18 equatorial	1.25
4	C1-C2-C3-C4 59°; C2-C3-C4-O5 -102°; C3-C4-N6-C7 -164°; C4-N6-C7-N8 64°; N6-C7-N8-C9 59°	5.16
5	C1-C2-C3-C4 -69°; C2-C3-C4-O5 -27°; C3-C4-N6-C7 7°; C4-N6-C7-N8 53°; N6-C7-N8-C9 56°	6.36

### NS(=O)(=O)[C@]12CCC[C@H]1[C@H]1[C@H](CCC[C@H]1F)C2

conformer	shape	ΔE (kcal/mol)
1	H18-N1-S2-O3 -9°; N1-S2-C5-C6 -59°; C9 on C10 axial; C17 on C11 equatorial; F16 on C15 equatorial	0.00
2	H18-N1-S2-O3 0°; N1-S2-C5-C6 61°; C9 on C10 axial; C17 on C11 equatorial; F16 on C15 equatorial	0.24
3	H18-N1-S2-O3 -129°; N1-S2-C5-C6 -65°; C9 on C10 axial; C17 on C11 equatorial; F16 on C15 equatorial	1.30
4	H18-N1-S2-O3 -7°; N1-S2-C5-C6 178°; C9 on C10 axial; C17 on C11 equatorial; F16 on C15 equatorial	1.87
5	H18-N1-S2-O3 -127°; N1-S2-C5-C6 62°; C9 on C10 axial; C17 on C11 equatorial; F16 on C15 equatorial	2.17

### NS(=O)(=O)[C@]12CCC[C@H]1[C@@H]1[C@H](CCC[C@@H]1F)C2

conformer	shape	ΔE (kcal/mol)
1	H18-N1-S2-O3 4°; N1-S2-C5-C6 -70°; C9 on C10 equatorial; C17 on C11 equatorial; F16 on C15 axial	0.00
2	H18-N1-S2-O3 -5°; N1-S2-C5-C6 171°; C9 on C10 equatorial; C17 on C11 equatorial; F16 on C15 axial	0.65
3	H18-N1-S2-O3 -48°; N1-S2-C5-C6 -71°; C9 on C10 equatorial; C17 on C11 equatorial; F16 on C15 axial	1.15
4	H18-N1-S2-O3 3°; N1-S2-C5-C6 -70°	7.04
5	H18-N1-S2-O3 -4°; N1-S2-C5-C6 171°	7.69

### C=C(C)C[C@H](C)OC(=O)CBr

conformer	shape	ΔE (kcal/mol)
1	C1-C2-C4-C5 -126°; C2-C4-C5-C6 176°; C4-C5-O7-C8 -148°; C5-O7-C8-O9 -5°; O7-C8-C10-Br11 -80°	0.00
2	C1-C2-C4-C5 -115°; C2-C4-C5-C6 -178°; C4-C5-O7-C8 -153°; C5-O7-C8-O9 5°; O7-C8-C10-Br11 81°	0.05
3	C1-C2-C4-C5 -113°; C2-C4-C5-C6 46°; C4-C5-O7-C8 -83°; C5-O7-C8-O9 -2°; O7-C8-C10-Br11 -86°	0.43
4	C1-C2-C4-C5 6°; C2-C4-C5-C6 -172°; C4-C5-O7-C8 -152°; C5-O7-C8-O9 4°; O7-C8-C10-Br11 80°	0.47
5	C1-C2-C4-C5 7°; C2-C4-C5-C6 -172°; C4-C5-O7-C8 -144°; C5-O7-C8-O9 -2°; O7-C8-C10-Br11 -74°	0.69

### N[C@H](Cl)C(=O)NCCc1ccccc1

conformer	shape	ΔE (kcal/mol)
1	H15-N1-C2-Cl3 75°; N1-C2-C4-O5 29°; C2-C4-N6-C7 -171°; C4-N6-C7-C8 91°; N6-C7-C8-C9 63°	0.00
2	H15-N1-C2-Cl3 -51°; N1-C2-C4-O5 31°; C2-C4-N6-C7 177°; C4-N6-C7-C8 -75°; N6-C7-C8-C9 -58°	0.93
3	H15-N1-C2-Cl3 77°; N1-C2-C4-O5 23°; C2-C4-N6-C7 -171°; C4-N6-C7-C8 75°; N6-C7-C8-C9 -179°	1.33
4	H15-N1-C2-Cl3 54°; N1-C2-C4-O5 159°; C2-C4-N6-C7 168°; C4-N6-C7-C8 -63°; N6-C7-C8-C9 -47°	1.45

### COc1nc2ncncc2nc1[C@](O)(C(=O)O)[C@H]1C[C@H]1S

conformer	shape	ΔE (kcal/mol)
1	C1-O2-C3-N4 4°; N11-C12-C13-O14 14°; C12-C13-O14-H27 -5°; C12-C13-C15-O16 -64°; C13-C15-O17-H28 1°; hydrogen bond O14-H···N11 1.90 Å; hydrogen bond O17-H···O14 1.85 Å	0.00
2	C1-O2-C3-N4 1°; N11-C12-C13-O14 -7°; C12-C13-O14-H27 8°; C12-C13-C15-O16 -140°; C13-C15-O17-H28 175°; hydrogen bond O14-H···N11 1.96 Å	1.06
3	C1-O2-C3-N4 3°; N11-C12-C13-O14 -5°; C12-C13-O14-H27 9°; C12-C13-C15-O16 22°; C13-C15-O17-H28 -174°; hydrogen bond O14-H···N11 1.97 Å	1.29
4	C1-O2-C3-N4 0°; N11-C12-C13-O14 -114°; C12-C13-O14-H27 -125°; C12-C13-C15-O16 133°; C13-C15-O17-H28 -178°; hydrogen bond O14-H···O16 2.03 Å	1.43